# Reaction enthalpies from bond strengths, computed (isolated molecules, 298.15 K, bond dissociation enthalpies in kJ/mol, from a machine-learned potential, ±2 kJ/mol)

N#Cc1ccc2nc[nH]c2c1 + chlorine, ClCl → N#Cc1cc(Cl)c2nc[nH]c2c1 + hydrogen chloride, Cl
Broken: C-H in N#Cc1ccc2nc[nH]c2c1 482.1, Cl-Cl in chlorine, ClCl 242.0
Formed: C-Cl in N#Cc1cc(Cl)c2nc[nH]c2c1 406.2, H-Cl in hydrogen chloride, Cl 431.1
ΔH = 724.1 - 837.3 = -113.2 kJ/mol

N#Cc1nc2ccc(C(=O)O)cc2[nH]1 + chloromethane, CCl → methane, C + N#Cc1nc2ccc(C(=O)O)c(Cl)c2[nH]1
Broken: H-C in N#Cc1nc2ccc(C(=O)O)cc2[nH]1 482.2, C-Cl in chloromethane, CCl 349.7
Formed: H-C in methane, C 438.0, C-Cl in N#Cc1nc2ccc(C(=O)O)c(Cl)c2[nH]1 394.1
ΔH = 831.9 - 832.1 = -0.2 kJ/mol